Reaction enthalpies from bond strengths (calculated, gas phase, 298.15 K, bond dissociation enthalpies in kJ/mol, machine-learned potential, ±2 kJ/mol)

CC(=O)C1CC(S)CO1 + hydrogen peroxide, OO → O=C(O)C1CC(S)CO1 + methanol, CO
Broken: C-C in CC(=O)C1CC(S)CO1 356.8, O-O in hydrogen peroxide, OO 209.5
Formed: C-O in O=C(O)C1CC(S)CO1 457.8, C-O in methanol, CO 384.1
ΔH = 566.3 - 841.9 = -275.6 kJ/mol

CC(=O)CC(=O)CS + bromine, BrBr → CC(=O)CC(=O)Br + SCBr
Broken: C-C in CC(=O)CC(=O)CS 326.4, Br-Br in bromine, BrBr 192.5
Formed: C-Br in CC(=O)CC(=O)Br 284.7, C-Br in SCBr 260.7
ΔH = 518.9 - 545.4 = -26.5 kJ/mol

FC(F)(F)c1ncno1 + hydrogen peroxide, OO → OC(F)(F)F + Oc1ncno1
Broken: C-C in FC(F)(F)c1ncno1 455.3, O-O in hydrogen peroxide, OO 209.5
Formed: C-O in OC(F)(F)F 479.6, C-O in Oc1ncno1 514.3
ΔH = 664.8 - 993.9 = -329.1 kJ/mol